Molecules relaxed and distorted, calculated positions (Å). Atoms in the order of the SMILES, hydrogens last

C=CC/C=C\[C@@H]1C[C@H]1C(=O)O

Relaxed:
atom,x (Å),y (Å),z (Å)
C1,3.850,-1.365,0.961
C2,2.620,-1.067,0.547
C3,2.030,0.314,0.572
C4,0.854,0.384,1.504
C5,-0.425,0.576,1.166
C6,-0.953,0.774,-0.194
C7,-2.151,1.641,-0.402
C8,-2.306,0.149,-0.520
C9,-2.450,-0.405,-1.878
O10,-1.977,0.071,-2.879
O11,-3.177,-1.541,-1.887
H12,4.514,-0.598,1.338
H13,4.226,-2.378,0.931
H14,1.972,-1.855,0.179
H15,1.735,0.605,-0.437
H16,2.796,1.020,0.900
H17,1.084,0.240,2.553
H18,-1.166,0.592,1.959
H19,-0.257,0.747,-1.018
H20,-2.203,2.197,-1.326
H21,-2.593,2.107,0.466
H22,-2.811,-0.384,0.270
H23,-3.211,-1.828,-2.808

1784 meV higher:
atom,x (Å),y (Å),z (Å)
C1,3.832,-1.350,0.973
C2,2.623,-1.096,0.661
C3,2.048,0.273,0.581
C4,0.958,0.363,1.541
C5,-0.449,0.584,1.145
C6,-0.958,0.775,-0.207
C7,-2.199,1.660,-0.364
C8,-2.293,0.118,-0.511
C9,-2.457,-0.416,-1.811
O10,-2.072,0.056,-2.906
O11,-3.180,-1.598,-1.886
H12,4.533,-0.585,1.328
H13,4.224,-2.349,0.868
H14,2.003,-1.865,0.115
H15,1.739,0.547,-0.411
H16,2.808,1.043,0.906
H17,1.074,0.309,2.573
H18,-1.063,0.603,1.961
H19,-0.292,0.752,-1.014
H20,-2.201,2.162,-1.369
H21,-2.645,2.038,0.395
H22,-2.893,-0.336,0.187
H23,-3.235,-1.823,-2.868

Cc1ccc([C@@H]2C(=O)OC[C@H]2C=O)cc1

4976 meV higher:
atom,x (Å),y (Å),z (Å)
C1,-1.136,-1.351,3.867
C2,-0.599,-1.002,2.621
C3,0.248,-1.704,1.857
C4,0.714,-1.143,0.716
C5,0.421,0.034,0.297
C6,0.888,0.657,-1.253
C7,1.403,2.004,-1.100
O8,2.081,2.577,-0.261
O9,1.174,2.527,-2.283
C10,0.614,1.718,-3.277
C11,0.011,0.491,-2.258
C12,-0.355,-0.854,-2.900
O13,-0.136,-1.141,-4.032
C14,-0.513,0.897,0.858
C15,-1.038,0.430,2.158
H16,-0.562,-1.014,4.762
H17,-2.160,-0.991,4.111
H18,-1.255,-2.475,3.980
H19,0.350,-2.888,2.149
H20,1.321,-1.909,0.108
H21,1.799,-0.101,-1.422
H22,1.291,1.153,-3.735
H23,-0.315,2.018,-3.753
H24,-1.065,0.914,-1.923
H25,-0.673,-1.607,-2.217
H26,-0.706,1.951,0.639
H27,-1.649,1.141,2.759

Relaxed:
atom,x (Å),y (Å),z (Å)
C1,-1.242,-1.362,3.929
C2,-0.695,-0.889,2.612
C3,0.168,-1.687,1.866
C4,0.704,-1.230,0.666
C5,0.387,0.034,0.181
C6,0.927,0.501,-1.137
C7,1.443,1.938,-1.144
O8,1.993,2.521,-0.260
O9,1.196,2.503,-2.350
C10,0.543,1.567,-3.225
C11,-0.075,0.529,-2.303
C12,-0.280,-0.821,-2.929
O13,0.005,-1.083,-4.073
C14,-0.478,0.837,0.924
C15,-1.010,0.379,2.122
H16,-0.591,-1.055,4.748
H17,-2.230,-0.946,4.117
H18,-1.316,-2.448,3.955
H19,0.428,-2.674,2.226
H20,1.381,-1.864,0.106
H21,1.783,-0.121,-1.421
H22,1.280,1.117,-3.888
H23,-0.183,2.118,-3.815
H24,-1.037,0.874,-1.913
H25,-0.703,-1.590,-2.261
H26,-0.726,1.832,0.578
H27,-1.674,1.017,2.688

Nc1ccc([C@@H]2C(=O)NC(=O)[C@@H]2C(F)F)cc1

Relaxed:
atom,x (Å),y (Å),z (Å)
N1,1.992,3.298,2.152
C2,1.515,2.301,1.304
C3,0.213,2.356,0.801
C4,-0.284,1.336,0.004
C5,0.502,0.229,-0.313
C6,-0.016,-0.925,-1.125
C7,-1.061,-0.578,-2.182
O8,-1.122,0.408,-2.866
N9,-1.919,-1.661,-2.268
C10,-1.722,-2.638,-1.309
O11,-2.303,-3.687,-1.253
C12,-0.655,-2.106,-0.355
C13,-1.304,-1.678,0.949
F14,-1.777,-2.755,1.612
F15,-2.365,-0.865,0.688
C16,1.803,0.182,0.186
C17,2.307,1.197,0.986
H18,1.537,4.189,2.047
H19,2.992,3.392,2.169
H20,-0.413,3.207,1.034
H21,-1.290,1.413,-0.380
H22,0.818,-1.335,-1.701
H23,-2.642,-1.725,-2.965
H24,0.056,-2.895,-0.120
H25,-0.619,-1.138,1.599
H26,2.439,-0.661,-0.058
H27,3.320,1.136,1.364

2823 meV higher:
atom,x (Å),y (Å),z (Å)
N1,1.992,3.298,2.152
C2,1.515,2.301,1.304
C3,0.213,2.356,0.801
C4,-0.284,1.336,0.004
C5,0.502,0.229,-0.313
C6,-0.016,-0.925,-1.125
C7,-1.061,-0.578,-2.182
O8,-1.122,0.408,-2.866
N9,-1.919,-1.661,-2.268
C10,-1.722,-2.638,-1.309
O11,-2.303,-3.687,-1.253
C12,-0.655,-2.106,-0.355
C13,-1.304,-1.678,0.949
F14,-1.777,-2.755,1.612
F15,-2.365,-0.865,0.688
C16,1.612,0.434,0.259
C17,2.307,1.197,0.986
H18,1.537,4.189,2.047
H19,2.992,3.392,2.169
H20,-0.413,3.207,1.034
H21,-1.290,1.413,-0.380
H22,0.818,-1.335,-1.701
H23,-2.642,-1.725,-2.965
H24,0.056,-2.895,-0.120
H25,-0.619,-1.138,1.599
H26,2.439,-0.661,-0.058
H27,3.320,1.136,1.364

NC(=O)Cc1cccc(ON=O)c1

2356 meV higher:
atom,x (Å),y (Å),z (Å)
N1,2.476,0.499,-0.062
C2,2.635,-0.799,0.063
O3,3.620,-1.387,0.261
C4,1.260,-1.598,0.359
C5,0.015,-0.874,-0.169
C6,-0.470,-0.964,-1.337
C7,-1.660,-0.224,-1.729
C8,-2.260,0.607,-0.846
C9,-1.746,0.729,0.400
O10,-2.362,1.578,1.290
N11,-1.558,2.507,1.853
O12,-2.052,3.085,2.619
C13,-0.612,0.067,0.827
H14,1.581,0.972,-0.210
H15,3.432,1.009,-0.245
H16,1.219,-1.829,1.355
H17,1.442,-2.425,-0.300
H18,0.009,-1.601,-2.092
H19,-2.005,-0.405,-2.833
H20,-3.099,1.127,-1.214
H21,-0.258,0.138,1.762

Relaxed:
atom,x (Å),y (Å),z (Å)
N1,2.524,0.506,-0.095
C2,2.611,-0.825,0.139
O3,3.671,-1.413,0.225
C4,1.292,-1.569,0.336
C5,0.049,-0.839,-0.084
C6,-0.451,-0.973,-1.379
C7,-1.583,-0.271,-1.779
C8,-2.225,0.589,-0.897
C9,-1.728,0.716,0.392
O10,-2.411,1.543,1.264
N11,-1.478,2.491,1.903
O12,-2.046,3.157,2.663
C13,-0.610,0.007,0.810
H14,1.642,0.963,-0.226
H15,3.376,1.014,-0.243
H16,1.248,-1.824,1.395
H17,1.396,-2.506,-0.209
H18,0.046,-1.636,-2.074
H19,-1.964,-0.389,-2.783
H20,-3.099,1.154,-1.187
H21,-0.262,0.104,1.830